**Reaction thermochemistry (calculated, isolated molecules, 298.15 K, from a machine-learned potential, ±0.6 kcal/mol)**

reaction: reaction enthalpy (kcal/mol) | Gibbs energy of reaction (kcal/mol)
C=CCC(O)CCO + methane, C -> ethylene, C=C + CCC(O)CCO: 4.8 | 3.9
C=CCC(O)CCO + hydrogen bromide, Br -> OCCC(O)CCCBr: -17.3 | -6.4
C=CCC(O)CCc1ccccc1 + nitric acid, O[N+](=O)[O-] -> C=CCC(O)CCc1cccc([N+](=O)[O-])c1 + water, O: -29.5 | -28.1
C=CCC(O)CCc1ccccc1 + chlorine, ClCl -> C=CCC(O)(Cl)CCc1ccccc1 + hydrogen chloride, Cl: -35.0 | -34.2
C=CCC(O)CNC(C)=O + bromine, BrBr -> CC(=O)NCC(O)CC(Br)CBr: -28.1 | -16.7
C=CCC(O)CNC(C)=O -> C=CC=CCNC(C)=O + water, O: 9.8 | -2.4
C=CCC(O)COC + water, O -> COCC(O)CC(C)O: -13.5 | -1.5
C=CCC(O)COC + chlorine, ClCl -> C=CCC(O)COCCl + hydrogen chloride, Cl: -31.9 | -31.1
C=CCC(O)COC(C)=O + chlorine, ClCl -> C=CC(Cl)C(O)COC(C)=O + hydrogen chloride, Cl: -29.0 | -28.7
C=CCC(O)COC(C)=O + hydrogen bromide, Br -> CC(=O)OCC(O)CCCBr: -17.5 | -6.8
C=CCC(O)COO -> C=CCC(=O)COO + hydrogen, [H][H]: 16.1 | 7.8
C=CCC(O)COO + methane, C -> C=CCCO + CCOO: 6.4 | 4.1